One bond to hydrogen stretched or pressed, calculated positions (Å) and forces (eV/Å, ±0.009). Atoms in the order of the SMILES, hydrogens last

molecule,bond,relaxed length (Å),length (Å),"force on H, away from its neighbour (eV/Å)",energy above the relaxed shape (eV)
CC(C)C(=O)CC(=O)C(N)=O,C3–H18,1.089,0.958,6.396,0.367
CC#C/C=C/C=N/C(C)=O,C4–H14,1.084,1.193,-2.719,0.163

# CC(C)C(=O)CC(=O)C(N)=O

atom,x (Å),y (Å),z (Å),Fx (eV/Å),Fy (eV/Å),Fz (eV/Å)
C1,-0.484,-0.305,2.866,-0.005,0.028,0.040
C2,0.433,0.010,1.697,0.095,-0.047,-0.024
C3,0.527,1.521,1.454,5.551,-2.210,1.198
C4,-0.056,-0.649,0.426,0.066,0.024,0.021
O5,-1.203,-0.996,0.260,-0.053,-0.015,-0.006
C6,0.972,-0.875,-0.674,0.007,-0.023,-0.003
C7,0.273,-0.980,-1.999,0.024,-0.016,0.020
O8,0.243,-1.975,-2.684,-0.009,0.001,-0.012
C9,-0.433,0.304,-2.453,0.009,0.022,0.032
N10,-1.176,0.138,-3.557,0.006,-0.022,-0.002
O11,-0.278,1.345,-1.840,-0.006,-0.011,-0.009
H12,-1.489,0.061,2.667,-0.007,-0.003,0.001
H13,-0.550,-1.377,3.042,-0.002,0.002,0.000
H14,-0.112,0.175,3.771,-0.005,-0.018,-0.020
H15,1.439,-0.370,1.893,-0.001,-0.027,-0.002
H16,1.171,1.767,0.612,0.083,-0.044,0.039
H17,0.919,2.009,2.346,0.093,-0.044,-0.007
H18,-0.343,1.877,1.268,-5.814,2.358,-1.242
H19,1.498,-1.809,-0.477,-0.016,0.017,-0.003
H20,1.691,-0.056,-0.690,0.000,0.005,0.001
H21,-1.228,-0.774,-3.975,-0.001,0.001,-0.005
H22,-1.694,0.910,-3.928,-0.014,0.020,-0.016

# CC#C/C=C/C=N/C(C)=O

atom,x (Å),y (Å),z (Å),Fx (eV/Å),Fy (eV/Å),Fz (eV/Å)
C1,5.107,0.645,-0.211,-0.026,0.005,-0.012
C2,3.680,0.449,-0.438,0.038,-0.002,0.001
C3,2.495,0.285,-0.619,-0.089,0.007,-0.096
C4,1.111,0.100,-0.867,-0.674,0.145,-2.357
C5,0.200,-0.148,0.093,-0.069,0.015,-0.156
C6,-1.195,-0.331,-0.244,-0.053,-0.018,0.022
N7,-2.079,-0.552,0.656,0.042,0.014,0.000
C8,-3.397,-0.766,0.177,0.001,-0.005,-0.010
C9,-4.447,-0.116,1.027,-0.041,0.018,-0.016
O10,-3.637,-1.452,-0.789,-0.004,-0.007,-0.011
H11,5.689,-0.017,-0.850,0.000,-0.004,-0.001
H12,5.392,1.671,-0.437,-0.002,-0.004,0.005
H13,5.365,0.436,0.825,0.002,0.000,0.009
H14,0.751,0.168,-2.002,0.808,-0.155,2.592
H15,0.480,-0.217,1.135,0.027,0.001,-0.001
H16,-1.471,-0.275,-1.300,0.012,-0.001,0.005
H17,-5.424,-0.243,0.571,0.022,-0.004,0.012
H18,-4.432,-0.569,2.016,0.003,-0.012,0.013
H19,-4.219,0.941,1.155,0.005,0.007,0.001